One bond to hydrogen stretched or pressed: computed positions (Å) and forces (kcal/mol/Å, ±0.2); atoms in the order of the SMILES, hydrogens last

molecule	bond	relaxed length (Å)	length (Å)	force on H, away from its neighbour (kcal/mol/Å)	energy above the relaxed shape (kcal/mol)
C=C(/C=C\C)CN	C5–H14	1.090	1.199	-60.1	3.6

C=C(/C=C\C)CN:

atom x y z Fx Fy Fz
C1 -1.244 -0.064 1.322 0.0 -0.2 -0.5
C2 -0.017 -0.320 0.854 -0.3 -0.1 0.0
C3 0.235 -1.040 -0.406 0.0 0.3 0.2
C4 -0.317 -0.804 -1.604 0.4 1.2 -1.8
C5 -1.310 0.261 -1.942 16.7 25.9 -43.5
C6 1.218 0.106 1.610 -0.1 0.4 0.4
N7 2.051 1.085 0.912 -0.1 0.1 -0.1
H8 -1.380 0.458 2.260 0.0 0.2 0.1
H9 -2.131 -0.389 0.796 0.2 0.0 0.1
H10 0.989 -1.821 -0.348 -0.2 0.1 -0.1
H11 0.002 -1.435 -2.426 -0.4 -0.1 0.0
H12 -2.285 -0.173 -2.168 0.7 1.2 -1.9
H13 -1.437 0.970 -1.127 0.8 1.1 -1.8
H14 -0.959 0.856 -2.922 -18.0 -29.7 49.1
H15 1.839 -0.769 1.814 0.1 -0.1 0.0
H16 0.929 0.526 2.573 0.0 -0.2 -0.2
H17 1.494 1.901 0.691 0.1 0.0 0.1
H18 2.352 0.705 0.023 0.2 0.0 -0.1